## Calculated conformers of CC(C)(C)C(O)(O)Cc1ccc(F)cc1 (isolated molecules, atoms numbered as in the SMILES, hydrogens last, machine-learned potential, ±0.1 kcal/mol)

conformer: shape, ΔE (kcal/mol)
1: C1-C2-C5-O6 174°; C2-C5-O6-H25 -68°; C2-C5-O7-H26 -174°; C2-C5-C8-C9 169°; C5-C8-C9-C10 83°, 0.00
2: C1-C2-C5-O6 52°; C2-C5-O6-H25 -179°; C2-C5-O7-H26 55°; C2-C5-C8-C9 60°; C5-C8-C9-C10 63°, 2.92
3: C1-C2-C5-O6 68°; C2-C5-O6-H25 56°; C2-C5-O7-H26 -167°; C2-C5-C8-C9 -59°; C5-C8-C9-C10 117°, 3.23